**Bond dissociation enthalpies (calculated, isolated molecules, 298.15 K, some bonds left out, machine-learned potential, ±0.02 eV)**

CC(=O)c1cccc2cc(C#N)[nH]c12:

bond: radicals formed, bond dissociation enthalpy (eV)
- C-C: [CH3] (methyl radical) + N#Cc1cc2cccc([C]=O)c2[nH]1, 3.787
- C-C: C[C]=O (acetyl radical) + N#Cc1cc2ccc[c]c2[nH]1, 4.518
- C-C: CC(=O)c1cccc2c[c][nH]c12 + [C]#N, 6.029
- C-H: [CH2]C(=O)c1cccc2cc(C#N)[nH]c12 + [H] (hydrogen atom), 4.192
- C-H: CC(=O)c1[c]ccc2cc(C#N)[nH]c12 + [H] (hydrogen atom), 4.879
- C-H: CC(=O)c1c[c]cc2cc(C#N)[nH]c12 + [H] (hydrogen atom), 4.926
- C-H: CC(=O)c1cc[c]c2cc(C#N)[nH]c12 + [H] (hydrogen atom), 4.922
- C-H: CC(=O)c1cccc2[c]c(C#N)[nH]c12 + [H] (hydrogen atom), 5.252
- N-H: CC(=O)c1cccc2c1[N]C(C#N)=C2 + [H] (hydrogen atom), 4.328

FC1CCNCC1:

- C-F: [F] (fluorine atom) + [CH]1CCNCC1, 5.003
- C-H: F[C]1CCNCC1 + [H] (hydrogen atom), 4.262
- C-H: FC1[CH]CNCC1 + [H] (hydrogen atom), 4.402
- C-H: FC1C[CH]NCC1 + [H] (hydrogen atom), 3.985
- N-H: FC1CC[N]CC1 + [H] (hydrogen atom), 4.132

C#CC(C)CCCN:

- C-C: [C]#C + C[CH]CCCN, 5.375
- C-C: C#C[CH]CCCN + [CH3] (methyl radical), 3.403
- C-C: C#C[CH]C + [CH2]CCN, 3.365
- C-C: C#CC([CH2])C + [CH2]CN, 3.934
- C-C: C#CC(C)C[CH2] + [CH2]N, 3.555
- C-N: C#CC(C)CC[CH2] + [NH2] (amino radical), 3.704
- C-H: [C]#CC(C)CCCN + [H] (hydrogen atom), 5.765
- C-H: C#C[C](C)CCCN + [H] (hydrogen atom), 3.782
- C-H: C#CC([CH2])CCCN + [H] (hydrogen atom), 4.442
- C-H: C#CC(C)[CH]CCN + [H] (hydrogen atom), 4.322
- C-H: C#CC(C)C[CH]CN + [H] (hydrogen atom), 4.310
- C-H: C#CC(C)CC[CH]N + [H] (hydrogen atom), 3.991
- N-H: C#CC(C)CCC[NH] + [H] (hydrogen atom), 4.296

C=CCC1C=CCCC1C=O:

- C-C: [CH]=C (vinyl radical) + [CH2]C1C=CCCC1C=O, 4.389
- C-C: [CH2]C=C (allyl radical) + O=CC1[CH]C=CCC1, 2.581
- C-C: C=CCC1[CH]CCC=C1 + [CH]=O (formyl radical), 3.597
- C-H: [CH]=CCC1C=CCCC1C=O + [H] (hydrogen atom), 4.819
- C-H: C=[C]CC1C=CCCC1C=O + [H] (hydrogen atom), 4.672
- C-H: C=C[CH]C1C=CCCC1C=O + [H] (hydrogen atom), 3.755
- C-H: C=CC[C]1C=CCCC1C=O + [H] (hydrogen atom), 3.576
- C-H: C=CCC1[C]=CCCC1C=O + [H] (hydrogen atom), 4.755
- C-H: C=CCC1C=[C]CCC1C=O + [H] (hydrogen atom), 4.756
- C-H: C=CCC1C=C[CH]CC1C=O + [H] (hydrogen atom), 3.664
- C-H: C=CCC1C=CC[CH]C1C=O + [H] (hydrogen atom), 4.321
- C-H: C=CCC1C=CCC[C]1C=O + [H] (hydrogen atom), 3.805
- C-H: C=CCC1C=CCCC1[C]=O + [H] (hydrogen atom), 3.871

Nc1ccc2cc(-c3ccccc3)oc2c1:

- C-N: [NH2] (amino radical) + [c]1ccc2cc(-c3ccccc3)oc2c1, 4.499
- C-C: Nc1ccc2c[c]oc2c1 + [c]1ccccc1 (phenyl radical), 5.552
- N-H: [NH]c1ccc2cc(-c3ccccc3)oc2c1 + [H] (hydrogen atom), 3.806
- C-H: Nc1[c]cc2cc(-c3ccccc3)oc2c1 + [H] (hydrogen atom), 4.930
- C-H: Nc1c[c]c2cc(-c3ccccc3)oc2c1 + [H] (hydrogen atom), 4.913
- C-H: Nc1ccc2[c]c(-c3ccccc3)oc2c1 + [H] (hydrogen atom), 5.184
- C-H: Nc1ccc2cc(-c3[c]cccc3)oc2c1 + [H] (hydrogen atom), 4.886
- C-H: Nc1ccc2cc(-c3c[c]ccc3)oc2c1 + [H] (hydrogen atom), 4.884
- C-H: Nc1ccc2cc(-c3cc[c]cc3)oc2c1 + [H] (hydrogen atom), 4.901
- C-H: Nc1[c]c2oc(-c3ccccc3)cc2cc1 + [H] (hydrogen atom), 5.018

CP(C)c1cc[nH]n1:

- C-P: [CH3] (methyl radical) + C[P]c1cc[nH]n1, 3.058
- C-P: C[P]C + [c]1cc[nH]n1, 3.940
- C-H: [CH2]P(C)c1cc[nH]n1 + [H] (hydrogen atom), 4.279
- C-H: CP(C)c1[c]c[nH]n1 + [H] (hydrogen atom), 5.241
- C-H: CP(C)c1c[c][nH]n1 + [H] (hydrogen atom), 5.178
- N-H: CP(C)C1=N[N]C=C1 + [H] (hydrogen atom), 4.430

C#CNC(NC(C)=O)C(=O)O:

- C-N: [C]#C + CC(=O)NC([NH])C(=O)O, 5.195
- C-N: C#C[NH] + CC(=O)N[CH]C(=O)O, 2.430
- C-N: C#CN[CH]C(=O)O + CC([NH])=O, 3.510
- C-N: C#CNC([NH])C(=O)O + C[C]=O (acetyl radical), 4.307
- C-C: C#CNC(N[C]=O)C(=O)O + [CH3] (methyl radical), 4.019
- C-C: C#CN[CH]NC(C)=O + O=[C]O, 3.692
- C-O: C#CNC([C]=O)NC(C)=O + [OH] (hydroxyl radical), 4.887
- C-H: [C]#CNC(NC(C)=O)C(=O)O + [H] (hydrogen atom), 5.105
- N-H: C#C[N]C(NC(C)=O)C(=O)O + [H] (hydrogen atom), 3.941
- C-H: C#CN[C](NC(C)=O)C(=O)O + [H] (hydrogen atom), 3.604
- N-H: C#CNC([N]C(C)=O)C(=O)O + [H] (hydrogen atom), 4.840
- C-H: C#CNC(NC([CH2])=O)C(=O)O + [H] (hydrogen atom), 4.276

NCc1cccnc1Cl:

- C-N: [NH2] (amino radical) + [CH2]c1cccnc1Cl, 3.206
- C-C: [CH2]N + Clc1[c]cccn1, 4.248
- C-Cl: NCc1[c]nccc1 + [Cl] (chlorine atom), 4.034
- N-H: [NH]Cc1cccnc1Cl + [H] (hydrogen atom), 4.315
- C-H: N[CH]c1cccnc1Cl + [H] (hydrogen atom), 3.460
- C-H: NCc1[c]ccnc1Cl + [H] (hydrogen atom), 4.869
- C-H: NCc1c[c]cnc1Cl + [H] (hydrogen atom), 4.937
- C-H: NCc1cc[c]nc1Cl + [H] (hydrogen atom), 4.710